Bonds broken and formed (computed, isolated molecules, 298.15 K, bond dissociation enthalpies in kcal/mol, from a machine-learned potential, ±0.6 kcal/mol)

CC(=O)Oc1cc2ccc(N(C)C)cc2o1 + ammonia, N → acetamide, CC(N)=O + CN(C)c1ccc2cc(O)oc2c1
Broken: C-O in CC(=O)Oc1cc2ccc(N(C)C)cc2o1 50.7, N-H in ammonia, N 107.2
Formed: C-N in acetamide, CC(N)=O 98.0, O-H in CN(C)c1ccc2cc(O)oc2c1 63.0
ΔH = 157.9 - 161.0 = -3.1 kcal/mol